## Bonds broken and formed, calculated (gas phase, 298.15 K, bond dissociation enthalpies in kJ/mol, from a machine-learned potential, ±2 kJ/mol)

CCOC1CCN1 + water (O) → OC1CCN1 + ethanol (CCO)
Broken: C-O in CCOC1CCN1 372.0, O-H in water (O) 496.4
Formed: C-O in OC1CCN1 417.0, O-H in ethanol (CCO) 438.5
ΔH = 868.4 - 855.5 = 12.9 kJ/mol

CC(=O)NCC(=O)Cl + ammonia (N) → CC(=O)NCC(N)=O + hydrogen chloride (Cl)
Broken: C-Cl in CC(=O)NCC(=O)Cl 354.0, N-H in ammonia (N) 448.6
Formed: C-N in CC(=O)NCC(N)=O 425.5, Cl-H in hydrogen chloride (Cl) 431.1
ΔH = 802.6 - 856.6 = -54.0 kJ/mol

C=C(C=Cc1ccncc1)COC + water (O) → C=C(O)C=Cc1ccncc1 + dimethyl ether (COC)
Broken: C-C in C=C(C=Cc1ccncc1)COC 349.6, O-H in water (O) 496.4
Formed: C-O in C=C(O)C=Cc1ccncc1 407.0, C-H in dimethyl ether (COC) 402.0
ΔH = 846.0 - 809.0 = 37.0 kJ/mol